Computed reaction enthalpies from bond strengths (gas phase, 298.15 K, bond dissociation enthalpies in kJ/mol, ±2 kJ/mol):

C=C(C)C(=O)CCC=O + hydrogen chloride (Cl) → C=C(C)C(=O)CCl + acetaldehyde (CC=O): ΔH 46.1 kJ/mol
  broken: C-C in C=C(C)C(=O)CCC=O 330.1, Cl-H in hydrogen chloride (Cl) 431.1
  formed: C-Cl in C=C(C)C(=O)CCl 316.5, C-H in acetaldehyde (CC=O) 398.6

CC#CC(=O)CCC=O + hydrogen peroxide (OO) → O=CCO + CC#CC(=O)CO: ΔH -209.4 kJ/mol
  broken: C-C in CC#CC(=O)CCC=O 327.0, O-O in hydrogen peroxide (OO) 209.5
  formed: C-O in O=CCO 369.5, C-O in CC#CC(=O)CO 376.4